Calculated positions (Å) and forces (eV/Å, ±0.009), distorted molecules. Atoms in the order of the SMILES, hydrogens last

CP(C)/C=C/OP(=O)(O)O

Energy above the relaxed shape: 6.560 eV

20
positions, forces
C -0.518 3.329 0.177 3.958 -3.430 4.556
P 0.817 1.890 0.196 0.636 2.842 1.162
C 1.571 2.219 -1.420 -7.250 9.772 1.762
C -0.187 0.579 -0.178 0.959 -6.265 5.461
C -0.130 -0.685 0.765 -9.695 7.891 -13.629
O -0.829 -1.691 0.259 -0.515 -3.769 0.859
P -0.554 -3.264 0.910 0.405 5.625 -0.700
O -0.005 -3.053 2.226 0.285 -1.135 0.812
O -1.956 -3.805 0.716 9.606 -1.492 -13.617
O 0.320 -3.872 -0.210 -0.844 0.683 -0.825
H -0.912 3.111 1.159 -0.994 0.050 0.002
H 0.150 4.081 0.381 0.953 2.634 -0.435
H -1.130 3.290 -0.589 -2.830 0.262 -3.654
H 0.717 2.135 -2.211 0.802 0.981 1.173
H 2.060 3.309 -1.494 -1.048 -2.578 0.162
H 2.057 1.566 -1.797 7.332 -8.180 -3.754
H -0.830 0.683 -0.970 -1.857 -0.558 -1.698
H 0.566 -0.827 1.284 10.009 -1.936 8.401
H -2.450 -3.804 1.325 -11.104 0.081 13.533
H 0.822 -4.590 0.103 1.191 -1.482 0.430

CN(C)CO

Energy above the relaxed shape: 0.163 eV

14
positions, forces
C 0.999 -0.928 0.591 1.529 1.718 0.547
N 0.476 0.391 0.127 -0.108 -1.661 0.102
C -0.642 0.793 0.959 1.214 1.362 0.909
C 0.113 0.323 -1.245 0.191 -1.372 -0.589
O -0.908 -0.651 -1.597 0.375 0.194 0.153
H 0.293 -1.724 0.621 -0.792 -0.505 -0.047
H 1.856 -1.227 -0.030 -0.383 0.143 0.028
H 1.415 -0.742 1.604 -0.355 -0.329 -0.473
H -1.450 0.098 1.059 -0.564 -0.652 -0.167
H -0.238 0.992 1.967 -0.275 -0.226 -0.295
H -1.000 1.762 0.614 -0.233 -0.066 -0.159
H 0.990 0.017 -1.840 -0.377 0.052 0.316
H -0.191 1.279 -1.568 -0.461 1.195 -0.350
H -1.778 -0.339 -1.334 0.239 0.146 0.025

CC(=O)C/C=C/C=C\C=C\CC(=O)O

Energy above the relaxed shape: 1.296 eV

28
positions, forces
C -0.274 -2.910 3.461 -0.010 -0.028 -0.010
C 1.028 -2.266 3.854 0.010 0.013 0.005
O 1.861 -2.838 4.520 0.005 -0.009 -0.001
C 1.266 -0.853 3.340 0.000 -0.001 0.011
C 1.802 -0.915 1.942 -0.022 0.023 -0.015
C 1.161 -0.439 0.864 0.025 -0.020 0.008
C 1.706 -0.524 -0.477 0.010 -0.006 0.033
C 1.129 -0.055 -1.602 -0.011 0.034 0.001
C -0.152 0.619 -1.691 0.119 -0.035 -0.016
C -0.657 1.069 -2.848 -0.181 -0.151 0.182
C -1.977 1.755 -2.959 0.863 0.661 -0.745
C -1.771 3.135 -3.734 -15.935 -7.730 10.519
O -0.935 3.500 -4.268 13.855 6.351 -8.992
O -3.040 3.774 -3.551 1.553 0.215 -0.738
H -0.460 -2.768 2.396 0.003 -0.001 0.008
H -1.088 -2.424 4.001 -0.001 0.005 0.001
H -0.258 -3.968 3.705 -0.002 0.019 -0.004
H 1.988 -0.382 4.007 -0.010 -0.008 -0.005
H 0.334 -0.287 3.354 0.001 0.003 -0.003
H 2.767 -1.395 1.819 0.010 -0.002 -0.003
H 0.198 0.040 1.003 -0.002 -0.001 0.001
H 2.672 -1.007 -0.563 0.003 -0.004 -0.001
H 1.661 -0.182 -2.537 0.001 -0.009 -0.007
H -0.723 0.766 -0.781 -0.015 -0.005 -0.011
H -0.090 0.949 -3.763 0.046 -0.041 -0.022
H -2.685 1.154 -3.538 0.063 0.187 -0.111
H -2.435 1.908 -1.982 0.074 0.275 -0.131
H -2.914 4.595 -4.041 -0.451 0.265 0.043

C=C[C@@H](O/C=C\N)C(=C)C

Energy above the relaxed shape: 1.332 eV

23
positions, forces
C 2.568 -1.202 0.447 -2.990 1.099 -1.902
C 2.141 -0.357 -0.524 0.282 -0.789 1.492
C 0.699 -0.147 -0.866 -0.766 -0.179 -0.475
O -0.152 -1.108 -0.148 2.356 0.870 0.280
C -1.467 -1.046 -0.425 2.086 1.045 -6.305
C -2.360 -1.239 0.458 -3.796 -0.356 1.228
N -2.082 -1.337 1.795 -1.136 0.145 1.092
C 0.273 1.322 -0.616 1.182 -5.061 4.475
C 0.113 2.088 -1.577 -1.068 4.699 -6.663
C 0.125 1.714 0.787 -2.002 -4.216 2.124
H 3.543 -1.324 0.685 2.912 -0.198 0.555
H 1.859 -1.833 0.938 -0.333 -0.128 0.268
H 2.833 0.276 -1.076 -0.115 -0.116 0.101
H 0.626 -0.336 -1.971 -0.350 0.077 0.770
H -1.638 -0.902 -1.566 -0.297 -0.237 2.169
H -3.434 -1.280 0.178 1.008 0.077 0.195
H -2.649 -2.035 2.220 -0.360 -0.305 0.526
H -1.142 -1.516 2.001 1.444 -0.167 0.133
H -0.191 3.145 -1.444 0.330 -0.717 -0.113
H 0.246 1.758 -2.649 -0.228 0.382 1.310
H -0.809 1.120 1.287 2.125 0.892 -1.184
H 0.975 1.439 1.408 0.118 0.024 -0.102
H -0.168 2.664 0.985 -0.400 3.157 0.026